Calculated isomers of C11H17N7OS (isolated molecules, 298.15 K, ±4 kJ/mol)

| isomer | relative enthalpy (kJ/mol) |
| --- | --- |
| Cn1nccc1/N=N/[C@@]1(N)CCS[C@@H](NO)[C@H](C#N)C1 | 0 |
| C[C@@H]1CCO[C@@]2(/N=N/c3ccnnn3)CSC[C@@]12NN | 94 |